Electron affinities of radicals, calculated (isolated molecules, 298.15 K, from a machine-learned potential, ±0.5 kcal/mol)

| radical | anion | electron affinity (kcal/mol) |
| --- | --- | --- |
| C=CC1CCC([S])CC1 | C=CC1CCC([S-])CC1 | 50.3 |
| [O]CCCOCCl | [O-]CCCOCCl | 48.7 |
| FC(F)(F)C[N]c1cccc(-c2ccccc2)c1 | FC(F)(F)C[N-]c1cccc(-c2ccccc2)c1 | 51.7 |
| [CH2]C(=O)Nc1ccnc(C=O)n1 | [CH2-]C(=O)Nc1ccnc(C=O)n1 | 58.7 |
| CC(=O)[N]c1ccnc(C=O)n1 | CC(=O)[N-]c1ccnc(C=O)n1 | 87.0 |
| [NH]C1CCN(C=O)CC1 | [NH-]C1CCN(C=O)CC1 | 30.7 |
| [CH2]C(=O)c1nnon1 | [CH2-]C(=O)c1nnon1 | 62.6 |